Bonds broken and formed (calculated, gas phase, 298.15 K, bond dissociation enthalpies in kJ/mol, ±2 kJ/mol)

N#Cc1ncccc1C=O + CCl (chloromethane) → C (methane) + N#Cc1nccc(Cl)c1C=O: ΔH 2.6 kJ/mol
  broken: H-C in N#Cc1ncccc1C=O 482.4, C-Cl in CCl (chloromethane) 349.7
  formed: H-C in C (methane) 438.0, C-Cl in N#Cc1nccc(Cl)c1C=O 391.5